Computed bond lengths and angles (isolated molecules, atoms numbered as in the SMILES, hydrogens last):

O=C[C@@H]1NCC[C@@H]2NCN[C@@H]12:

bond     length (Å)
O1=C2    1.208
C2-C3    1.503
C3-N4    1.445
N4-C5    1.457
C5-C6    1.532
C6-C7    1.509
C7-N8    1.459
N8-C9    1.464
C9-N10   1.497
N10-C11  1.461
C11-C3   1.525
C11-C7   1.524
C2-H12   1.104
C3-H13   1.107
N4-H14   1.009
C5-H15   1.089
C5-H16   1.101
C6-H17   1.092
C6-H18   1.090
C7-H19   1.098
N8-H20   1.016
C9-H21   1.089
C9-H22   1.088
N10-H23  1.009
C11-H24  1.097

angle       value (degrees)
O1-C2-C3    123.9
C2-C3-N4    111.1
C2-C3-C11   113.4
N4-C3-C11   105.7
C3-N4-C5    114.2
N4-C5-C6    110.2
C5-C6-C7    106.9
C6-C7-N8    119.9
C6-C7-C11   111.2
N8-C7-C11   103.7
C7-N8-C9    100.9
N8-C9-N10   108.3
C9-N10-C11  105.4
N10-C11-C3  118.5

O=C[C@@H]1NCC[C@@H]2NCN[C@H]12:

bond     length (Å)
O1=C2    1.206
C2-C3    1.509
C3-N4    1.441
N4-C5    1.455
C5-C6    1.520
C6-C7    1.534
C7-N8    1.471
N8-C9    1.486
C9-N10   1.459
N10-C11  1.459
C11-C3   1.517
C11-C7   1.540
C2-H12   1.103
C3-H13   1.108
N4-H14   1.011
C5-H15   1.101
C5-H16   1.089
C6-H17   1.092
C6-H18   1.092
C7-H19   1.093
N8-H20   1.010
C9-H21   1.088
C9-H22   1.090
N10-H23  1.016
C11-H24  1.094

angle       value (degrees)
O1-C2-C3    123.2
C2-C3-N4    111.1
C2-C3-C11   111.1
N4-C3-C11   110.2
C3-N4-C5    110.6
N4-C5-C6    107.6
C5-C6-C7    112.5
C6-C7-N8    112.5
C6-C7-C11   112.3
N8-C7-C11   101.9
C7-N8-C9    106.8
N8-C9-N10   108.2
C9-N10-C11  101.7
N10-C11-C3  113.0

O=C[C@@H]1NCC[C@H]2NCN[C@H]12:

bond     length (Å)
O1=C2    1.209
C2-C3    1.518
C3-N4    1.457
N4-C5    1.470
C5-C6    1.529
C6-C7    1.508
C7-N8    1.460
N8-C9    1.464
C9-N10   1.495
N10-C11  1.463
C11-C3   1.524
C11-C7   1.521
C2-H12   1.102
C3-H13   1.097
N4-H14   1.011
C5-H15   1.096
C5-H16   1.089
C6-H17   1.093
C6-H18   1.090
C7-H19   1.098
N8-H20   1.016
C9-H21   1.088
C9-H22   1.089
N10-H23  1.009
C11-H24  1.097

angle       value (degrees)
O1-C2-C3    123.1
C2-C3-N4    115.2
C2-C3-C11   112.7
N4-C3-C11   106.4
C3-N4-C5    114.6
N4-C5-C6    111.3
C5-C6-C7    106.6
C6-C7-N8    119.9
C6-C7-C11   110.0
N8-C7-C11   103.6
C7-N8-C9    101.0
N8-C9-N10   108.4
C9-N10-C11  105.2
N10-C11-C3  118.1